A relaxed molecule, computed positions (Å). Atoms in no particular order

atom x y z
H1 1.82 -2.31 0.97
C2 -0.64 1.14 -1.09
C3 -0.02 0.52 1.40
C4 -0.99 1.48 -2.47
C5 -0.35 0.85 0.04
H6 0.95 -1.35 -0.25
C7 0.89 -1.80 0.73
H8 -0.58 1.05 2.16
H9 -0.49 2.40 -2.77
H10 -0.70 0.69 -3.15
H11 0.36 -1.16 2.76
H12 -2.07 1.63 -2.56
C13 0.56 -0.78 1.77
F14 -0.12 -2.76 0.72
O15 1.38 0.39 1.73

Bonds of each atom but hydrogen, with their lengths:
C2: C4 1.46, C5 1.20
C3: C5 1.44, H8 1.08, C13 1.47, O15 1.44
C4: C2 1.46, H9 1.09, H10 1.08, H12 1.09
C5: C2 1.20, C3 1.44
C7: H1 1.09, H6 1.08, C13 1.49, F14 1.39
C13: C3 1.47, C7 1.49, H11 1.08, O15 1.43
F14: C7 1.39
O15: C3 1.44, C13 1.43

Triple bond: C2#C5

SMILES: CC#C[C@@H]1O[C@@H]1CF

Atoms in the order of the SMILES: C4, C2, C5, C3, O15, C13, C7, F14